## Calculated conformers (isolated molecules, atoms numbered as in the SMILES, hydrogens last, ±0.1 kcal/mol)

### O/N=C/C=C/c1ccccc1

conformer: shape, ΔE (kcal/mol)
1: H12-O1-N2-C3 -180°; N2-C3-C4-C5 -180°; C4-C5-C6-C7 180°, 0.00
2: H12-O1-N2-C3 180°; N2-C3-C4-C5 -2°; C4-C5-C6-C7 0°, 3.33

### O/N=C\C=C\c1ccccc1

1: H12-O1-N2-C3 179°; N2-C3-C4-C5 180°; C4-C5-C6-C7 179°, 0.00
2: H12-O1-N2-C3 179°; N2-C3-C4-C5 2°; C4-C5-C6-C7 -172°, 3.11

### CC(C)[C@@]1(N)CN[C@@H]2C[C@@H](C(F)(F)F)N[C@@H]21

1: C1-C2-C4-N5 -63°; C2-C4-N5-H24 157°; C9-C10-C11-F12 54°; hydrogen bond N5-H···N15 2.29 Å, 0.00
2: C1-C2-C4-N5 62°; C2-C4-N5-H24 58°; C9-C10-C11-F12 53°, 1.31
3: C1-C2-C4-N5 61°; C2-C4-N5-H24 104°; C9-C10-C11-F12 -69°; hydrogen bond N5-H···N15 2.13 Å, 1.62
4: C1-C2-C4-N5 65°; C2-C4-N5-H24 159°; C9-C10-C11-F12 174°, 1.77
5: C1-C2-C4-N5 -175°; C2-C4-N5-H24 -68°; C9-C10-C11-F12 -176°, 1.77

### CC(C)[C@@]1(N)CN[C@@H]2C[C@H](C(F)(F)F)N[C@@H]21

1: C1-C2-C4-N5 -62°; C2-C4-N5-H24 -81°; C9-C10-C11-F12 -55°, 0.00
2: C1-C2-C4-N5 -68°; C2-C4-N5-H24 41°; C9-C10-C11-F12 176°; hydrogen bond N15-H···N5 2.12 Å, 1.31
3: C1-C2-C4-N5 -64°; C2-C4-N5-H24 170°; C9-C10-C11-F12 -65°, 2.13
4: C1-C2-C4-N5 63°; C2-C4-N5-H24 40°; C9-C10-C11-F12 56°; hydrogen bond N15-H···N5 2.12 Å, 2.50

### CC(C)[C@@]1(N)CN[C@@H]2C[C@H](C(F)(F)F)N[C@H]21

1: C1-C2-C4-N5 173°; C2-C4-N5-H24 -179°; C9-C10-C11-F12 61°, 0.00
2: C1-C2-C4-N5 55°; C2-C4-N5-H24 -62°; C9-C10-C11-F12 -179°, 0.01
3: C1-C2-C4-N5 -65°; C2-C4-N5-H24 180°; C9-C10-C11-F12 -59°, 0.14
4: C1-C2-C4-N5 50°; C2-C4-N5-H24 171°; C9-C10-C11-F12 -179°, 0.60
5: C1-C2-C4-N5 55°; C2-C4-N5-H24 -69°; C9-C10-C11-F12 -59°, 1.26

### CC[C@@]1(C(C)(C)C)CCC[C@@H]1NO

1: C1-C2-C3-C4 -166°; C2-C3-C4-C5 67°; C10-C11-N12-O13 149°; C11-N12-O13-H36 122°, 0.00
2: C1-C2-C3-C4 -165°; C2-C3-C4-C5 71°; C10-C11-N12-O13 62°; C11-N12-O13-H36 126°, 0.58
3: C1-C2-C3-C4 -91°; C2-C3-C4-C5 -72°; C10-C11-N12-O13 73°; C11-N12-O13-H36 -128°, 0.59
4: C1-C2-C3-C4 -168°; C2-C3-C4-C5 69°; C10-C11-N12-O13 161°; C11-N12-O13-H36 -122°, 1.22
5: C1-C2-C3-C4 -55°; C2-C3-C4-C5 -49°; C10-C11-N12-O13 148°; C11-N12-O13-H36 123°, 2.09